**Conformers (calculated, gas phase, atoms numbered as in the SMILES, hydrogens last, from a machine-learned potential, ±0.1 kcal/mol)**

CSc1cnccc1CO:

conformer	shape	energy above the lowest (kcal/mol)
1	C1-S2-C3-C4 0°; C7-C8-C9-O10 0°; C8-C9-O10-H19 -180°	0.00
2	C1-S2-C3-C4 53°; C7-C8-C9-O10 -114°; C8-C9-O10-H19 -68°	0.38
3	C1-S2-C3-C4 98°; C7-C8-C9-O10 9°; C8-C9-O10-H19 72°	1.01
4	C1-S2-C3-C4 102°; C7-C8-C9-O10 -95°; C8-C9-O10-H19 59°	1.13
5	C1-S2-C3-C4 63°; C7-C8-C9-O10 -11°; C8-C9-O10-H19 -72°	1.30

CSc1cnccc1N(C)C:

conformer	shape	energy above the lowest (kcal/mol)
1	C1-S2-C3-C4 123°; C7-C8-N9-C10 -11°	0.00
2	C1-S2-C3-C4 71°; C7-C8-N9-C10 13°	1.75

CSc1cnccc1NC(C)=O:

conformer	shape	energy above the lowest (kcal/mol)
1	C1-S2-C3-C4 95°; C7-C8-N9-C10 -3°; C8-N9-C10-C11 175°	0.00
2	C1-S2-C3-C4 -107°; C7-C8-N9-C10 33°; C8-N9-C10-C11 -2°	3.91
3	C1-S2-C3-C4 74°; C7-C8-N9-C10 -118°; C8-N9-C10-C11 177°	6.18

CSc1cnccc1OC(C)=O:

conformer	shape	energy above the lowest (kcal/mol)
1	C1-S2-C3-C4 -74°; C7-C8-O9-C10 113°; C8-O9-C10-C11 171°	0.00
2	C1-S2-C3-C4 108°; C7-C8-O9-C10 101°; C8-O9-C10-C11 171°	1.02
3	C1-S2-C3-C4 -66°; C7-C8-O9-C10 -118°; C8-O9-C10-C11 -172°	1.38
4	C1-S2-C3-C4 124°; C7-C8-O9-C10 111°; C8-O9-C10-C11 -19°	3.65

Cc1ccncc1C(C)C:

conformer	shape	energy above the lowest (kcal/mol)
1	C6-C7-C8-C9 -87°	0.00
2	C6-C7-C8-C9 62°	0.11
3	C6-C7-C8-C9 -105°	1.57

Cc1ccncc1C(N)=O:

conformer	shape	energy above the lowest (kcal/mol)
1	C6-C7-C8-N9 -35°; C7-C8-N9-H17 -18°	0.00
2	C6-C7-C8-N9 140°; C7-C8-N9-H17 -17°	2.04